Relaxed molecules: calculated positions (nm); atoms in the order of the SMILES, hydrogens last

{"atoms": ["C", "C", "C", "O", "S", "C", "C", "C", "O", "H", "H", "H", "H", "H", "H", "H", "H", "H", "H"],
 "positions": [[-0.1843, -0.0073, 0.2898], [-0.2064, -0.0339, 0.1613], [-0.1138, 0.0073, 0.0515], [-0.0117, 0.0864, 0.1022], [-0.0552, -0.1498, -0.0274], [-0.0103, -0.0879, -0.1871], [0.1052, -0.027, -0.216], [0.2146, -0.0004, -0.1181], [0.2008, 0.1363, -0.0759], [-0.2542, -0.0394, 0.3655], [-0.0965, 0.0474, 0.3204], [-0.2943, -0.0889, 0.1298], [-0.1693, 0.0588, -0.0275], [0.0471, 0.1153, 0.0307], [-0.0836, -0.102, -0.2656], [0.1199, 0.0095, -0.317], [0.3118, -0.0146, -0.1656], [0.2054, -0.0674, -0.0326], [0.2747, 0.1575, -0.0184]]}

SMILES: C=C[C@@H](O)S/C=C\CO

---

{"atoms": ["C", "S", "C", "C", "C", "N", "C", "C", "O", "H", "H", "H", "H", "H", "H", "H", "H", "H", "H", "H", "H", "H"],
 "positions": [[0.1677, -0.0844, 0.2895], [0.0804, -0.1507, 0.1467], [0.0596, 0.0038, 0.0551], [-0.0079, -0.0201, -0.0795], [-0.1409, -0.0945, -0.0669], [-0.2276, -0.0291, 0.0311], [-0.0292, 0.1126, -0.1471], [0.0708, 0.1689, -0.2375], [-0.0479, 0.1075, -0.2889], [0.1875, -0.1674, 0.3568], [0.1068, -0.0105, 0.341], [0.2623, -0.0397, 0.2593], [-0.0006, 0.0725, 0.1149], [0.1579, 0.0488, 0.0398], [0.0583, -0.0794, -0.1431], [-0.1901, -0.0916, -0.1642], [-0.1215, -0.1995, -0.0432], [-0.3238, -0.0562, 0.0163], [-0.203, -0.0605, 0.1242], [-0.0974, 0.1801, -0.0964], [0.162, 0.1134, -0.2558], [0.0765, 0.276, -0.2519]]}

SMILES: CSC[C@@H](CN)[C@H]1CO1

---

{"atoms": ["C", "S", "C", "C", "O", "O", "C", "C", "C", "C", "O", "H", "H", "H", "H", "H", "H", "H", "H", "H", "H", "H", "H"],
 "positions": [[-0.0266, 0.3037, -0.061], [-0.0811, 0.1499, 0.0153], [0.0322, 0.0336, -0.067], [-0.0034, 0.0292, -0.2146], [0.0288, 0.1066, -0.3001], [-0.0815, -0.0785, -0.2394], [-0.1045, -0.1516, -0.1182], [0.0076, -0.1108, -0.023], [-0.0259, -0.1375, 0.1229], [0.0911, -0.1171, 0.2177], [0.1496, 0.0116, 0.208], [-0.0433, 0.3016, -0.1683], [-0.0859, 0.3827, -0.0156], [0.0788, 0.3208, -0.0401], [0.1343, 0.0677, -0.0521], [-0.104, -0.2574, -0.1428], [-0.2024, -0.1235, -0.0788], [0.0975, -0.167, -0.0497], [-0.0595, -0.2412, 0.1327], [-0.1101, -0.075, 0.1537], [0.1709, -0.1875, 0.1941], [0.0584, -0.1371, 0.3202], [0.0788, 0.0768, 0.2059]]}

SMILES: CS[C@@H]1C(=O)OC[C@@H]1CCO

---

{"atoms": ["C", "C", "C", "C", "C", "O", "H", "H", "H", "H"],
 "positions": [[0.1022, 0.1456, 0.1623], [0.0562, 0.0515, 0.1026], [-0.0007, -0.0577, 0.029], [-0.0028, -0.0507, -0.1288], [-0.1249, -0.0368, -0.0499], [-0.2425, -0.0181, -0.0468], [0.1429, 0.2278, 0.2157], [0.0143, -0.1567, 0.0699], [0.0163, -0.1434, -0.1808], [0.039, 0.0385, -0.1732]]}

SMILES: C#C[C@@H]1CC1=O

---

{"atoms": ["C", "C", "C", "O", "C", "C", "O", "C", "C", "C", "C", "C", "H", "H", "H", "H", "H", "H", "H", "H", "H", "H", "H", "H", "H", "H", "H", "H"],
 "positions": [[0.1272, 0.133, 0.005], [0.0465, 0.0446, -0.0536], [0.0984, -0.0732, -0.1314], [0.2367, -0.0997, -0.1127], [0.2756, -0.1538, 0.0052], [0.2055, -0.1925, 0.1123], [0.0692, -0.1888, 0.1248], [0.0287, -0.1354, 0.2497], [-0.1024, 0.0526, -0.0497], [-0.1745, 0.179, 0.0011], [-0.283, 0.1544, -0.1061], [-0.1806, 0.0683, -0.1832], [0.2344, 0.1222, 0.0001], [0.0871, 0.2172, 0.0597], [0.0396, -0.1618, -0.1073], [0.0882, -0.0536, -0.2382], [0.3826, -0.1683, 0.0078], [0.26, -0.2337, 0.1965], [-0.0794, -0.1456, 0.255], [0.0743, -0.1909, 0.3321], [0.0564, -0.0301, 0.2571], [-0.141, -0.0354, 0.0028], [-0.2046, 0.1821, 0.1057], [-0.1167, 0.2684, -0.0224], [-0.3249, 0.2409, -0.1567], [-0.3641, 0.0932, -0.067], [-0.2157, -0.0217, -0.233], [-0.1235, 0.1289, -0.2536]]}

SMILES: C=C(CO/C=C\OC)C1CCC1

---

{"atoms": ["C", "O", "C", "C", "C", "C", "C", "C", "O", "O", "C", "S", "C", "O", "C", "C", "H", "H", "H", "H", "H", "H", "H", "H", "H", "H", "H", "H", "H", "H", "H", "H"],
 "positions": [[-0.3684, 0.2053, -0.2594], [-0.3555, 0.0697, -0.2213], [-0.2375, 0.0325, -0.1653], [-0.2265, -0.1019, -0.1296], [-0.11, -0.1485, -0.0715], [-0.0011, -0.064, -0.0474], [0.1238, -0.1213, 0.0149], [0.1894, -0.0374, 0.1232], [0.2815, -0.1142, 0.1907], [0.2441, 0.0834, 0.0764], [0.3559, 0.0687, -0.0101], [0.0743, 0.0299, 0.2555], [-0.0211, -0.1195, 0.2835], [0.1685, 0.0376, 0.3715], [-0.0135, 0.0696, -0.0841], [-0.1305, 0.1184, -0.1425], [-0.3596, 0.2715, -0.1732], [-0.2935, 0.2325, -0.334], [-0.4675, 0.2149, -0.3025], [-0.3103, -0.1676, -0.1478], [-0.1031, -0.2531, -0.0442], [0.1016, -0.2188, 0.058], [0.2002, -0.1392, -0.0612], [0.2914, -0.0708, 0.2782], [0.4276, -0.0024, 0.0305], [0.4017, 0.167, -0.0166], [0.3248, 0.0372, -0.1099], [-0.0905, -0.1351, 0.2013], [-0.0756, -0.1019, 0.3759], [0.0474, -0.2031, 0.2958], [0.0683, 0.1379, -0.0662], [-0.1361, 0.2229, -0.1688]]}

SMILES: COc1ccc(C[C@@](O)(OC)[S@@](C)=O)cc1